Conformers of C[S@](=O)[C@@H]1C(=O)N[C@H]1CN, calculated (isolated molecules, atoms numbered as in the SMILES, hydrogens last, machine-learned potential, ±0.4 kJ/mol)

{"conformer": "1", "shape": "C1-S2-C4-C5 -74°; N7-C8-C9-N10 -65°; C8-C9-N10-H19 167°", "delta_e_kj_per_mol": 0.0}
{"conformer": "2", "shape": "C1-S2-C4-C5 -73°; N7-C8-C9-N10 174°; C8-C9-N10-H19 68°", "delta_e_kj_per_mol": 1.2}
{"conformer": "3", "shape": "C1-S2-C4-C5 -71°; N7-C8-C9-N10 -179°; C8-C9-N10-H19 -171°", "delta_e_kj_per_mol": 2.6}
{"conformer": "4", "shape": "C1-S2-C4-C5 -74°; N7-C8-C9-N10 -64°; C8-C9-N10-H19 82°", "delta_e_kj_per_mol": 3.8}
{"conformer": "5", "shape": "C1-S2-C4-C5 -75°; N7-C8-C9-N10 -66°; C8-C9-N10-H19 -59°", "delta_e_kj_per_mol": 5.5}